## Computed conformers of C#CCC(=S)CC (isolated molecules, atoms numbered as in the SMILES, hydrogens last, machine-learned potential, ±0.1 kcal/mol)

{"conformer": "1", "shape": "C2-C3-C4-S5 -138°; C3-C4-C6-C7 57°", "energy_above_the_lowest_kcal_per_mol": 0.00}
{"conformer": "2", "shape": "C2-C3-C4-S5 100°; C3-C4-C6-C7 81°", "energy_above_the_lowest_kcal_per_mol": 1.85}